## Calculated reaction enthalpies from bond strengths (gas phase, 298.15 K, bond dissociation enthalpies in kcal/mol, ±0.6 kcal/mol)

O=CC(C(=O)O)C(=O)O + ClCl → O=C(O)C(Cl)C(=O)O + O=CCl: ΔH -19.6 kcal/mol
  broken: C-C in O=CC(C(=O)O)C(=O)O 73.5, Cl-Cl in ClCl 57.8
  formed: C-Cl in O=C(O)C(Cl)C(=O)O 68.0, C-Cl in O=CCl 82.9

OCCC(Cl)CCCc1ccccc1 + F → OCCC(Cl)CCF + Cc1ccccc1: ΔH 12.0 kcal/mol
  broken: C-C in OCCC(Cl)CCCc1ccccc1 78.1, F-H in F 136.3
  formed: C-F in OCCC(Cl)CCF 112.9, C-H in Cc1ccccc1 89.5